Calculated proton affinities of Cn1nc(CN)c(S)c1C(C)(C)C (gas phase, 298.15 K, from a machine-learned potential, ±2 kJ/mol):

ion formed: atom, proton affinity (kJ/mol)
Cn1[nH+]c(CN)c(S)c1C(C)(C)C: N, 959
Cn1nc(C[NH3+])c(S)c1C(C)(C)C: N, 953